Bonds broken and formed (computed, gas phase, 298.15 K, bond dissociation enthalpies in kJ/mol, ±3 kJ/mol)

CCC(F)NC(=O)c1ccccc1 + Br → CCC(F)Br + NC(=O)c1ccccc1; broken C-N in CCC(F)NC(=O)c1ccccc1 417, Br-H in Br 365; formed C-Br in CCC(F)Br 296, N-H in NC(=O)c1ccccc1 462; ΔH 782 - 758 = 24 kJ/mol

CCC(NC(=O)c1ccccc1)C(=O)O + C → CC + CC(NC(=O)c1ccccc1)C(=O)O; broken C-C in CCC(NC(=O)c1ccccc1)C(=O)O 383, C-H in C 438; formed C-C in CC 377, C-H in CC(NC(=O)c1ccccc1)C(=O)O 431; ΔH 821 - 808 = 13 kJ/mol